# Tautomers (computed, gas phase, 298.15 K, ±0.5 kcal/mol)

| tautomer A | tautomer B | ΔH (A to B) (kcal/mol) | ΔG (A to B) (kcal/mol) |
| --- | --- | --- | --- |
| CC(=O)Oc1ccc(O)nn1 | C=C(O)Oc1ccc(=O)[nH]n1 | 18.3 | 19.1 |
| CC(=O)Oc1ccc(O)nn1 | C=C(O)Oc1ccc(O)nn1 | 21.2 | 22.2 |
| CC(=O)Oc1ccc(O)nn1 | CC(=O)Oc1ccc(=O)[nH]n1 | -5.1 | -5.2 |
| CC(=O)Oc1ccc(OC(C)=O)nn1 | C=C(O)Oc1ccc(OC(C)=O)nn1 | 20.7 | 21.4 |
| CC(=O)Oc1ccc(OC(C)=O)nn1 | C=C(O)Oc1ccc(OC(=C)O)nn1 | 42.1 | 44.2 |
| CC(=O)Oc1ccc(S)nn1 | C=C(O)Oc1ccc(=S)[nH]n1 | 20.9 | 21.9 |
| CC(=O)Oc1ccc(S)nn1 | C=C(O)Oc1ccc(S)nn1 | 20.8 | 21.9 |
| CC(=O)Oc1ccc(S)nn1 | CC(=O)Oc1ccc(=S)[nH]n1 | -3.7 | -3.3 |
| CC(=O)Oc1ccc([N+](=O)[O-])nn1 | C=C(O)Oc1ccc([N+](=O)[O-])nn1 | 20.6 | 21.7 |
| CC(=O)c1ccc(Br)nn1 | C=C(O)c1ccc(Br)nn1 | 8.5 | 9.4 |
| CC(=O)c1ccc(C(=O)O)nn1 | C=C(O)c1ccc(C(=O)O)nn1 | 8.1 | 8.9 |
| CC(=O)c1ccc(C(C)(C)C)nn1 | C=C(O)c1ccc(C(C)(C)C)nn1 | 8.5 | 9.3 |
| CC(=O)c1ccc(C(C)=O)nn1 | C=C(O)c1ccc(C(=C)O)nn1 | 16.2 | 17.9 |
| CC(=O)c1ccc(C(C)=O)nn1 | C=C(O)c1ccc(C(C)=O)nn1 | 7.8 | 8.3 |
| CC(=O)c1ccc(CN)nn1 | C=C(O)c1ccc(CN)nn1 | 8.3 | 9.2 |
| CC(=O)c1ccc(CO)nn1 | C=C(O)c1ccc(CO)nn1 | 8.5 | 9.4 |
| CC(=O)c1ccc(Cl)nn1 | C=C(O)c1ccc(Cl)nn1 | 8.5 | 9.4 |
| CC(=O)c1ccc(N)nn1 | C=C(O)c1ccc(N)nn1 | 9.3 | 10.3 |
| CC(=O)c1ccc(N)nn1 | CC(=O)C1=CCC(=N)N=N1 | 34.6 | 34.3 |
| CC(=O)c1ccc(N)nn1 | C=C(O)C1C=CC(=N)N=N1 | 48.1 | 48.4 |
| CC(=O)c1ccc(N)nn1 | CC(=O)C1C=CC(=N)N=N1 | 36.1 | 36.0 |